Calculated proton affinities (isolated molecules, 298.15 K, from a machine-learned potential, ±0.5 kcal/mol):

CSC(C)(C)CC(C)=O:

ion formed: atom | proton affinity (kcal/mol)
C[SH+]C(C)(C)CC(C)=O: S | 213.5

CSC(C)(C)CC(C)C:

C[SH+]C(C)(C)CC(C)C: S | 208.4

CSC(C)(C)CC1CC1:

C[SH+]C(C)(C)CC1CC1: S | 209.8

CSC(C)(C)CCN:

CSC(C)(C)CC[NH3+]: N | 229.6

CSC(C)(C)CCO:

C[SH+]C(C)(C)CCO: S | 214.6

CSC(C)(C)CCl:

C[SH+]C(C)(C)CCl: S | 204.2

CSC(C)(C)CN(C)C:

CSC(C)(C)C[NH+](C)C: N | 235.7

CSC(C)(C)CNC(C)=O:

CSC(C)(C)CNC(C)=[OH+]: O | 221.2